**Calculated bonds broken and formed (isolated molecules, 298.15 K, bond dissociation enthalpies in kcal/mol, from a machine-learned potential, ±0.5 kcal/mol)**

C#CCOC(=N)CC=C + OO (hydrogen peroxide) → C#CCOO + C=CCC(=N)O
Broken: O-C in C#CCOC(=N)CC=C 99.7, O-O in OO (hydrogen peroxide) 50.1
Formed: O-O in C#CCOO 45.4, C-O in C=CCC(=N)O 108.9
ΔH = 149.8 - 154.3 = -4.5 kcal/mol

N=C(CN)CCC(=O)O + Cl (hydrogen chloride) → N=C(Cl)CCC(=O)O + CN (methylamine)
Broken: C-C in N=C(CN)CCC(=O)O 84.1, Cl-H in Cl (hydrogen chloride) 103.0
Formed: C-Cl in N=C(Cl)CCC(=O)O 87.4, C-H in CN (methylamine) 92.7
ΔH = 187.1 - 180.1 = 7.0 kcal/mol